Distorted molecules, calculated positions (Å), displacements from the relaxed shape (Å), forces (kJ/mol/Å, ±0.9) and work on the way back, half of force times distance (kJ/mol). Atoms in the order of the SMILES, hydrogens last

C#CCOCOCC=C:

{"atoms": ["C", "C", "C", "O", "C", "O", "C", "C", "C", "H", "H", "H", "H", "H", "H", "H", "H", "H", "H"],
 "positions": [[-0.407, -2.875, -3.063], [-0.46, -2.532, -1.944], [-0.611, -2.121, -0.497], [0.45, -1.234, -0.129], [0.349, 0.067, -0.728], [-0.817, 0.758, -0.312], [-0.697, 1.096, 1.096], [0.213, 2.32, 1.279], [1.331, 2.271, 2.091], [-0.264, -3.172, -4.083], [-0.53, -2.95, 0.139], [-1.553, -1.671, -0.341], [0.233, -0.056, -1.773], [1.263, 0.557, -0.425], [-1.737, 1.432, 1.344], [-0.388, 0.312, 1.752], [-0.006, 3.148, 0.669], [1.935, 3.18, 2.151], [1.533, 1.372, 2.635]],
 "displacements": [[-0.048, -0.012, -0.005], [0.006, -0.003, -0.038], [-0.025, -0.008, 0.007], [-0.002, -0.004, -0.019], [0.007, 0.028, -0.025], [-0.029, 0.021, -0.046], [-0.001, -0.053, -0.002], [-0.025, 0.015, 0.016], [0.035, -0.017, 0.02], [-0.005, -0.01, -0.011], [-0.024, 0.03, -0.007], [0.007, -0.023, 0.003], [-0.005, -0.01, 0.012], [0.001, -0.001, 0.013], [-0.027, -0.001, -0.032], [-0.004, 0.0, 0.026], [-0.02, -0.037, -0.003], [-0.005, 0.031, -0.025], [-0.004, -0.039, -0.023]],
 "forces": [[47.1, -107.7, -380.5], [-67.4, 113.5, 459.3], [154.5, 72.4, -207.1], [-30.2, 47.8, 2.2], [-89.4, -101.1, 99.2], [121.8, -55.5, 99.0], [-124.3, 268.3, -61.1], [173.3, -231.6, 159.1], [-219.1, 112.8, -190.4], [-15.0, 9.4, 37.0], [21.3, -115.0, 70.8], [-105.9, 60.1, 5.7], [11.9, 9.5, -107.6], [12.3, 25.8, -4.0], [79.3, -50.6, 3.9], [15.5, -82.1, 3.4], [-22.0, 99.3, -47.8], [3.1, -60.7, 27.4], [33.2, -14.6, 31.5]],
 "work": [[-0.5], [9.1], [2.9], [0.1], [3.0], [4.6], [7.0], [2.6], [6.7], [0.2], [2.2], [1.1], [0.7], [0.0], [1.1], [0.0], [1.5], [1.3], [0.1]]}

Sum of the work: 43.9 kJ/mol. Energy above the relaxed shape: 44.4 kJ/mol

COC(=O)/C(C)=C/OC(C)=O:

{"atoms": ["C", "O", "C", "O", "C", "C", "C", "O", "C", "C", "O", "H", "H", "H", "H", "H", "H", "H", "H", "H", "H"],
 "positions": [[0.59, -1.659, 3.326], [0.531, -1.194, 2.009], [-0.579, -0.517, 1.938], [-1.257, -0.198, 2.684], [-0.693, 0.161, 0.66], [-2.01, 1.136, 0.369], [0.28, 0.117, -0.207], [0.048, 0.586, -1.506], [1.084, 0.285, -2.41], [0.835, 1.133, -3.788], [2.132, -0.373, -2.255], [0.815, -1.071, 4.055], [-0.039, -2.491, 3.485], [1.719, -2.289, 3.253], [-1.988, 1.726, 1.114], [-2.001, 1.362, -0.692], [-2.826, 0.462, 0.58], [1.104, -0.524, -0.272], [1.685, 0.881, -4.436], [0.596, 2.149, -3.537], [-0.096, 0.663, -4.306]],
 "displacements": [[-0.161, 0.109, 0.01], [-0.052, -0.035, -0.024], [-0.032, -0.075, 0.033], [0.098, 0.124, -0.11], [0.019, -0.024, 0.084], [-0.057, 0.142, -0.007], [0.045, 0.118, 0.141], [-0.055, 0.01, 0.081], [-0.028, -0.06, 0.076], [0.025, 0.093, -0.012], [0.056, -0.053, -0.012], [0.028, -0.061, -0.038], [0.032, -0.042, -0.036], [0.029, 0.018, -0.007], [0.0, -0.089, 0.024], [-0.007, -0.033, -0.06], [0.009, 0.081, 0.024], [-0.022, 0.064, -0.075], [0.07, 0.023, 0.042], [-0.101, 0.042, 0.061], [0.035, -0.007, -0.129]],
 "forces": [[535.3, -714.8, -394.1], [59.5, -106.3, 117.0], [985.6, -98.0, -1473.8], [-1247.4, 393.5, 1557.2], [-223.5, 201.9, -213.6], [215.1, -751.1, -364.4], [-53.4, -69.1, -260.0], [194.0, -11.7, -80.2], [169.0, 103.0, -173.1], [-139.3, -351.4, 90.6], [-360.9, 159.0, 41.2], [28.3, 415.9, 400.9], [-119.4, -24.0, 49.3], [-280.2, 143.3, 37.3], [8.3, 514.0, 432.1], [1.5, 81.0, 43.9], [-50.4, -15.2, -19.0], [124.4, -65.8, 92.0], [-18.8, 72.6, 34.8], [32.7, 39.2, -12.1], [139.5, 84.1, 94.2]],
 "work": [[84.0], [1.1], [36.4], [122.4], [13.5], [58.2], [23.6], [8.6], [12.0], [18.6], [14.6], [19.9], [2.3], [2.9], [17.7], [2.7], [1.1], [6.9], [-0.9], [1.2], [3.9]]}

Sum of the work: 450.7 kJ/mol. Energy above the relaxed shape: 470.6 kJ/mol

C#CC[C@H](/C=C/NC(C)=O)OC=C:

{"atoms": ["C", "C", "C", "C", "C", "C", "N", "C", "C", "O", "O", "C", "C", "H", "H", "H", "H", "H", "H", "H", "H", "H", "H", "H", "H", "H"],
 "positions": [[3.495, 1.099, -0.421], [2.684, 1.903, -0.354], [1.336, 2.278, -0.232], [0.128, 1.643, 0.347], [-0.146, 0.533, -0.581], [-0.045, -0.497, -0.03], [-0.214, -1.857, -0.983], [0.005, -2.957, -0.598], [-0.371, -4.08, -1.548], [0.205, -3.331, 0.65], [-0.986, 2.781, 0.387], [-1.975, 2.391, 1.226], [-2.318, 1.17, 2.113], [4.395, 0.532, -0.355], [1.304, 3.489, 0.389], [1.153, 2.79, -1.199], [0.536, 1.417, 1.32], [-0.648, 0.765, -1.422], [0.42, -0.777, 0.883], [-0.725, -1.617, -1.608], [-1.163, -4.011, -2.262], [-0.958, -5.085, -0.757], [0.49, -4.374, -1.853], [-2.584, 3.163, 1.184], [-1.434, 0.615, 2.029], [-3.154, 1.53, 2.685]],
 "displacements": [[-0.066, -0.028, -0.121], [0.128, 0.111, -0.083], [0.01, -0.296, -0.026], [-0.043, -0.13, -0.049], [0.073, -0.077, -0.128], [-0.042, 0.154, 0.052], [0.086, -0.098, -0.115], [0.1, 0.089, -0.165], [0.062, 0.038, -0.113], [-0.142, -0.038, -0.02], [-0.093, 0.062, -0.11], [-0.052, -0.031, -0.105], [-0.226, -0.172, 0.021], [-0.054, -0.015, -0.024], [-0.178, 0.024, -0.015], [0.113, -0.118, 0.005], [0.08, -0.016, -0.076], [0.01, -0.081, -0.004], [-0.012, 0.137, 0.01], [-0.051, -0.003, 0.181], [-0.081, -0.247, -0.028], [-0.047, -0.143, 0.156], [-0.003, 0.114, 0.019], [0.061, -0.063, -0.136], [-0.023, 0.107, -0.086], [-0.181, 0.235, -0.027]],
 "forces": [[688.6, -504.9, -25.4], [-567.9, 251.4, 139.8], [-60.1, 898.8, -37.2], [71.1, 260.7, -94.2], [-221.2, 1037.4, -112.9], [194.1, -1556.7, 237.0], [595.6, 1036.4, 823.6], [-96.7, -1160.7, 743.2], [-584.1, -170.9, 504.2], [72.6, 172.0, -366.1], [275.4, -404.3, 41.1], [34.3, -559.5, 272.0], [190.3, 682.5, -515.9], [-14.8, -4.6, -22.4], [38.1, -312.6, -123.6], [-73.4, -64.5, 3.8], [-124.3, -61.8, 76.2], [-98.6, 64.1, -301.0], [-16.4, -21.1, 61.7], [-705.2, 275.7, -978.5], [-0.7, 87.1, -72.5], [217.1, 297.7, -219.0], [495.8, -264.8, -256.8], [-337.6, 320.4, 29.0], [19.9, -187.9, 127.5], [8.0, -109.8, 66.5]],
 "work": [[14.1], [28.2], [132.8], [16.2], [40.8], [117.8], [72.5], [117.8], [49.8], [4.8], [27.6], [6.5], [85.6], [-0.7], [6.2], [0.3], [7.4], [2.5], [1.0], [71.0], [9.7], [43.5], [18.3], [22.4], [15.8], [14.5]]}

Sum of the work: 926.4 kJ/mol. Energy above the relaxed shape: 1015.8 kJ/mol

CC[C@](N)(C#N)B(O)O:

{"atoms": ["C", "C", "C", "N", "C", "N", "B", "O", "O", "H", "H", "H", "H", "H", "H", "H", "H", "H"],
 "positions": [[-0.867, 1.374, 0.992], [-0.177, 1.191, -0.376], [0.625, -0.017, -0.31], [1.665, -0.213, 0.644], [1.209, -0.263, -1.705], [1.511, -0.466, -2.84], [-0.532, -1.389, -0.24], [-0.708, -1.754, 1.148], [-0.845, -2.116, -1.031], [-1.785, 0.836, 1.153], [-0.178, 1.505, 1.84], [-1.343, 2.403, 0.866], [-1.037, 1.091, -1.185], [0.599, 2.157, -0.552], [1.267, -0.482, 1.588], [2.284, 0.748, 0.775], [-1.154, -2.303, 1.26], [-0.588, -1.767, -1.904]],
 "displacements": [[0.018, -0.112, 0.033], [0.008, 0.017, -0.021], [0.014, 0.142, 0.033], [-0.019, 0.007, -0.002], [0.019, 0.054, -0.018], [-0.029, 0.0, -0.06], [-0.155, 0.014, -0.127], [-0.035, -0.042, -0.026], [0.096, -0.006, 0.09], [-0.138, 0.089, -0.045], [0.0, -0.008, 0.053], [0.022, -0.058, -0.035], [-0.127, -0.054, -0.014], [0.078, 0.185, 0.044], [-0.029, -0.068, 0.03], [0.101, 0.088, 0.082], [0.103, 0.168, 0.019], [0.017, 0.119, 0.088]],
 "forces": [[-76.4, 367.0, -89.5], [-55.3, 305.9, 14.8], [-55.8, -409.4, -297.2], [152.7, 252.6, 227.0], [45.9, -18.2, -200.7], [-86.0, 42.7, 299.1], [745.2, 1138.4, 1697.2], [1899.4, 2461.1, -623.6], [-522.7, -1035.5, -1473.8], [30.3, -109.9, 28.7], [-42.4, -63.6, -31.3], [64.6, -73.7, 42.4], [200.4, 55.6, 124.7], [-225.3, -217.2, 12.0], [58.6, 59.9, -153.4], [-206.5, -299.3, -31.7], [-1909.6, -2373.8, 486.4], [-17.1, -82.5, -31.1]],
 "work": [[22.7], [-2.2], [34.4], [0.8], [-1.8], [7.7], [157.6], [76.8], [88.3], [7.6], [0.6], [-2.1], [15.1], [28.6], [5.2], [24.9], [293.1], [6.4]]}

Sum of the work: 763.7 kJ/mol. Energy above the relaxed shape: 652.6 kJ/mol